**Geometry of O=C(O)c1cnc(C(=O)O)cn1, C6H4N2O4, calculated (gas phase, Å, at the energy minimum)**

Rotational constants (GHz): 2.984, 0.495, 0.424

16
C6H4N2O4
H 1.435 -1.899 2.193
C 0.966 -0.080 0.898
N 0.200 -1.161 0.744
H -1.431 1.898 -2.194
O 2.139 -1.333 2.548
H -1.413 -1.942 -0.308
N -0.198 1.159 -0.747
O 2.800 0.758 2.142
C 0.775 1.083 0.157
C -0.774 -1.085 -0.160
H 1.415 1.940 0.306
C -2.066 0.163 -1.918
O -2.138 1.334 -2.548
C 2.063 -0.161 1.920
C -0.964 0.079 -0.899
O -2.809 -0.753 -2.134